Bond dissociation enthalpies, computed (gas phase, 298.15 K, some bonds left out, ±0.5 kcal/mol)

CBc1ccc(F)cc1:

bond: radicals formed; bond dissociation enthalpy (kcal/mol)
C-B: [CH3] + [BH]c1ccc(F)cc1; 105.3
C-B: [BH]C + Fc1cc[c]cc1; 120.4
C-H: [CH2]Bc1ccc(F)cc1 + [H]; 95.1

CBc1ccco1:

C-B: [CH3] + [BH]c1ccco1; 105.6
C-B: [BH]C + [c]1ccco1; 132.1
C-H: [CH2]Bc1ccco1 + [H]; 94.6
C-H: CBc1[c]cco1 + [H]; 119.3
C-H: CBc1c[c]co1 + [H]; 120.4
C-H: CBc1cc[c]o1 + [H]; 118.3

CBc1cccs1:

C-B: [CH3] + [BH]c1cccs1; 104.6
C-B: [BH]C + [c]1cccs1; 130.0
C-H: [CH2]Bc1cccs1 + [H]; 94.9
B-H: C[B]c1cccs1 + [H]; 104.5
C-H: CBc1c[c]cs1 + [H]; 115.6
C-H: CBc1cc[c]s1 + [H]; 117.1

CC#CBCC1CCC1:

C-C: [CH3] + [C]#CBCC1CCC1; 124.4
C-B: [C]#CC + [BH]CC1CCC1; 147.4
C-B: [BH]C#CC + [CH2]C1CCC1; 97.5
C-C: [CH2]BC#CC + [CH]1CCC1; 82.0
C-H: [CH2]C#CBCC1CCC1 + [H]; 89.2
B-H: CC#C[B]CC1CCC1 + [H]; 100.9
C-H: CC#CB[CH]C1CCC1 + [H]; 88.5
C-H: CC#CBCC1[CH]CC1 + [H]; 100.3
C-H: CC#CBCC1C[CH]C1 + [H]; 100.0